# Bond lengths and angles, computed (gas phase, atoms numbered as in the SMILES, hydrogens last)

## N#C[C@@H]1CCOC[C@H](OC(=O)[C@H]2CCNC2)C1

bond,length (Å)
N1#C2,1.157
C2-C3,1.468
C3-C4,1.536
C4-C5,1.519
C5-O6,1.417
O6-C7,1.413
C7-C8,1.547
C8-O9,1.440
O9-C10,1.353
C10=O11,1.206
C10-C12,1.499
C12-C13,1.546
C13-C14,1.538
C14-N15,1.460
N15-C16,1.456
C8-C17,1.516
C17-C3,1.546
C16-C12,1.564
C3-H18,1.092
C4-H19,1.091
C4-H20,1.089
C5-H21,1.089
C5-H22,1.095
C7-H23,1.086
C7-H24,1.094
C8-H25,1.089
C12-H26,1.087
C13-H27,1.089
C13-H28,1.088
C14-H29,1.092
C14-H30,1.087
N15-H31,1.014
C16-H32,1.090
C16-H33,1.089
C17-H34,1.089
C17-H35,1.087

angle,value (degrees)
N1-C2-C3,178.2
C2-C3-C4,108.1
C2-C3-C17,110.1
C4-C3-C17,114.5
C3-C4-C5,114.0
C4-C5-O6,114.2
C5-O6-C7,114.5
O6-C7-C8,112.7
C7-C8-O9,111.8
C7-C8-C17,112.8
O9-C8-C17,106.5
C8-O9-C10,115.5
O9-C10-O11,122.4
O9-C10-C12,111.3

## CC(C)(C)Oc1cnc(/C=N/c2cc[nH]c2)c(C#N)n1

bond,length (Å)
C1-C2,1.520
C2-C3,1.520
C2-C4,1.518
C2-O5,1.465
O5-C6,1.331
C6:C7,1.414
C7:N8,1.311
N8:C9,1.353
C9-C10,1.463
C10=N11,1.276
N11-C12,1.389
C12:C13,1.432
C13:C14,1.369
C14:N15,1.372
N15:C16,1.362
C9:C17,1.393
C17-C18,1.441
C18#N19,1.158
C17:N20,1.348
N20:C6,1.314
C16:C12,1.379
C1-H21,1.085
C1-H22,1.090
C1-H23,1.089
C3-H24,1.090
C3-H25,1.085
C3-H26,1.090
C4-H27,1.089
C4-H28,1.088
C4-H29,1.088
C7-H30,1.082
C10-H31,1.091
C13-H32,1.076
C14-H33,1.075
N15-H34,1.001
C16-H35,1.075

angle,value (degrees)
C1-C2-C3,112.6
C1-C2-C4,110.4
C1-C2-O5,110.5
C3-C2-C4,110.4
C3-C2-O5,110.5
C4-C2-O5,102.0
C2-O5-C6,122.8
O5-C6-C7,115.7
O5-C6-N20,123.0
C7-C6-N20,121.3
C6-C7-N8,121.6
C7-N8-C9,118.2
N8-C9-C10,115.0
N8-C9-C17,119.5

## CC(=O)N[C@@H]1CC[C@@H]1[C@@H]1CO1

bond,length (Å)
C1-C2,1.509
C2=O3,1.219
C2-N4,1.361
N4-C5,1.438
C5-C6,1.536
C6-C7,1.545
C7-C8,1.547
C8-C9,1.496
C9-C10,1.460
C10-O11,1.433
C8-C5,1.562
O11-C9,1.437
C1-H12,1.086
C1-H13,1.089
C1-H14,1.088
N4-H15,1.005
C5-H16,1.087
C6-H17,1.089
C6-H18,1.087
C7-H19,1.087
C7-H20,1.087
C8-H21,1.089
C9-H22,1.086
C10-H23,1.082
C10-H24,1.082

angle,value (degrees)
C1-C2-O3,122.3
C1-C2-N4,115.7
O3-C2-N4,122.0
C2-N4-C5,121.0
N4-C5-C6,116.0
N4-C5-C8,118.8
C6-C5-C8,89.3
C5-C6-C7,89.0
C6-C7-C8,89.5
C7-C8-C9,116.2
C7-C8-C5,88.0
C9-C8-C5,112.2
C8-C9-C10,123.8
C8-C9-O11,116.6

## CC(=O)N[C@@H]1CC[C@H]1[C@@H]1CO1

bond,length (Å)
C1-C2,1.509
C2=O3,1.219
C2-N4,1.360
N4-C5,1.438
C5-C6,1.539
C6-C7,1.544
C7-C8,1.549
C8-C9,1.496
C9-C10,1.464
C10-O11,1.436
C8-C5,1.546
O11-C9,1.428
C1-H12,1.088
C1-H13,1.087
C1-H14,1.088
N4-H15,1.004
C5-H16,1.088
C6-H17,1.087
C6-H18,1.091
C7-H19,1.088
C7-H20,1.086
C8-H21,1.093
C9-H22,1.086
C10-H23,1.082
C10-H24,1.083

angle,value (degrees)
C1-C2-O3,121.8
C1-C2-N4,115.4
O3-C2-N4,122.8
C2-N4-C5,123.8
N4-C5-C6,117.5
N4-C5-C8,119.4
C6-C5-C8,88.7
C5-C6-C7,88.2
C6-C7-C8,88.4
C7-C8-C9,117.7
C7-C8-C5,87.7
C9-C8-C5,119.1
C8-C9-C10,122.6
C8-C9-O11,115.2

## CC(=O)N[C@@H]1CC[C@H]1[C@H]1CO1

bond,length (Å)
C1-C2,1.509
C2=O3,1.220
C2-N4,1.356
N4-C5,1.442
C5-C6,1.535
C6-C7,1.545
C7-C8,1.546
C8-C9,1.496
C9-C10,1.461
C10-O11,1.430
C8-C5,1.548
O11-C9,1.433
C1-H12,1.088
C1-H13,1.089
C1-H14,1.086
N4-H15,1.003
C5-H16,1.090
C6-H17,1.091
C6-H18,1.087
C7-H19,1.087
C7-H20,1.088
C8-H21,1.092
C9-H22,1.083
C10-H23,1.082
C10-H24,1.084

angle,value (degrees)
C1-C2-O3,122.2
C1-C2-N4,116.1
O3-C2-N4,121.7
C2-N4-C5,121.6
N4-C5-C6,116.0
N4-C5-C8,119.4
C6-C5-C8,88.9
C5-C6-C7,88.4
C6-C7-C8,88.6
C7-C8-C9,118.8
C7-C8-C5,87.9
C9-C8-C5,117.2
C8-C9-C10,121.3
C8-C9-O11,115.4

## CC(=O)[C@@H](O)c1cccc(C(F)F)c1N

bond,length (Å)
C1-C2,1.496
C2=O3,1.212
C2-C4,1.534
C4-O5,1.409
C4-C6,1.504
C6:C7,1.389
C7:C8,1.389
C8:C9,1.388
C9:C10,1.390
C10-C11,1.496
C11-F12,1.352
C11-F13,1.372
C10:C14,1.403
C14-N15,1.390
C14:C6,1.405
C1-H16,1.085
C1-H17,1.089
C1-H18,1.091
C4-H19,1.099
O5-H20,0.969
C7-H21,1.083
C8-H22,1.079
C9-H23,1.080
C11-H24,1.091
N15-H25,1.010
N15-H26,1.007

angle,value (degrees)
C1-C2-O3,123.3
C1-C2-C4,118.3
O3-C2-C4,118.4
C2-C4-O5,108.9
C2-C4-C6,113.1
O5-C4-C6,111.9
C4-C6-C7,119.8
C4-C6-C14,120.5
C7-C6-C14,119.6
C6-C7-C8,121.5
C7-C8-C9,119.0
C8-C9-C10,120.5
C9-C10-C11,120.7
C9-C10-C14,120.6